# Proton affinities (computed, isolated molecules, 298.15 K, ±2 kJ/mol)

## CC(=O)OC1CC(F)C(=O)O1

ion formed                 atom  proton affinity (kJ/mol)
CC(=O)OC1CC(F)C(=[OH+])O1  O     812.3

## CC(=O)OC1CC(F)OC1=O

ion formed               atom  proton affinity (kJ/mol)
CC(=O)OC1CC(F)OC1=[OH+]  O     832.4
CC(=[OH+])OC1CC(F)OC1=O  O     832.1
CC(=O)[OH+]C1CC(F)OC1=O  O     735.2

## CC(=O)OC1CC(N)C(=O)O1

ion formed                  atom  proton affinity (kJ/mol)
CC(=O)OC1CC([NH3+])C(=O)O1  N     916.5
CC(=O)OC1CC(N)C(=[OH+])O1   O     858.9
CC(=O)OC1CC(N)C(=O)[OH+]1   O     776.5

## CC(=O)OC1CC(OC(C)=O)C(=O)O1

ion formed                       atom  proton affinity (kJ/mol)
CC(=O)OC1CC(OC(C)=[OH+])C(=O)O1  O     865.3
CC(=O)OC1CC(OC(C)=O)C(=[OH+])O1  O     865.0
CC(=O)OC1CC(OC(C)=[OH+])OC1=O    O     847.1
CC(=O)OC1CC([OH+]C(C)=O)OC1=O    O     797.7
CC(=O)OC1CC(OC(C)=O)C(=O)[OH+]1  O     774.9

## CC(=O)OC1CC(S(C)(=O)=O)C(=O)O1

ion formed                          atom  proton affinity (kJ/mol)
CC(=O)OC1CC(S(C)(=O)=O)C(=[OH+])O1  O     837.4
CC(=O)OC1CC(S(C)(=O)=[OH+])C(=O)O1  O     828.2
CC(=[OH+])OC1CC(S(C)(=O)=O)C(=O)O1  O     821.1

## CC(=O)OC1CC(S(C)(=O)=O)OC1=O

ion formed                        atom  proton affinity (kJ/mol)
CC(=O)OC1CC(S(C)(=O)=O)OC1=[OH+]  O     844.3
CC(=[OH+])OC1CC(S(C)(=O)=O)OC1=O  O     843.7
CC(=O)OC1CC(S(C)(=O)=[OH+])OC1=O  O     836.4
CC(=O)[OH+]C1CC(S(C)(=O)=O)OC1=O  O     796.1

## CC(=O)OC1CC([N+](=O)[O-])OC1=O

ion formed                          atom  proton affinity (kJ/mol)
CC(=[OH+])OC1CC([N+](=O)[O-])OC1=O  O     817.5
CC(=O)OC1CC([N+](=O)[O-])OC1=[OH+]  O     815.7
CC(=O)[OH+]C1CC([N+](=O)[O-])OC1=O  O     745.6
CC(=O)OC1CC([N+](=O)[O-])[OH+]C1=O  O     723.6

## CC(=O)OC1CC(c2ccccc2)C(=O)O1

ion formed                        atom  proton affinity (kJ/mol)
CC(=O)OC1CC(c2ccccc2)C(=[OH+])O1  O     853.5
CC(=[OH+])OC1CC(c2ccccc2)C(=O)O1  O     838.8
CC(=O)[OH+]C1CC(c2ccccc2)C(=O)O1  O     766.6